## Calculated bond dissociation enthalpies (gas phase, 298.15 K, from a machine-learned potential, ±0.02 eV)

### COCNC(=O)C(N)C(C)C

bond	radicals formed	bond dissociation enthalpy (eV)
C-C	COCNC(=O)[CH]N + isopropyl radical, C[CH]C	3.401
C-O	methoxy radical, C[O] + [CH2]NC(=O)C(N)C(C)C	3.559
C-N	COCNC(=O)[CH]C(C)C + amino radical, [NH2]	3.587
C-C	COCN[C]=O + CC(C)[CH]N	3.605
C-O	methyl radical, [CH3] + CC(C)C(N)C(=O)NC[O]	3.657
C-H	COCNC(=O)[C](N)C(C)C + hydrogen atom, [H]	3.722
C-C	C[CH]C(N)C(=O)NCOC + methyl radical, [CH3]	3.877
C-H	COCNC(=O)C(N)[C](C)C + hydrogen atom, [H]	4.178
C-H	[CH2]OCNC(=O)C(N)C(C)C + hydrogen atom, [H]	4.196
C-H	CO[CH]NC(=O)C(N)C(C)C + hydrogen atom, [H]	4.200
C-N	[CH2]OC + CC(C)C(N)C([NH])=O	4.256
C-N	COC[NH] + CC(C)C(N)[C]=O	4.281
N-H	COCNC(=O)C([NH])C(C)C + hydrogen atom, [H]	4.352
C-H	[CH2]C(C)C(N)C(=O)NCOC + hydrogen atom, [H]	4.400
N-H	COC[N]C(=O)C(N)C(C)C + hydrogen atom, [H]	4.769

### COCNC(=O)C(N)C=O

bond	radicals formed	bond dissociation enthalpy (eV)
C-C	COCN[C]=O + N[CH]C=O	2.856
C-H	COCNC(=O)[C](N)C=O + hydrogen atom, [H]	3.117
C-C	COCNC(=O)[CH]N + formyl radical, [CH]=O	3.251
C-N	COCNC(=O)[CH]C=O + amino radical, [NH2]	3.550
C-O	methoxy radical, C[O] + [CH2]NC(=O)C(N)C=O	3.555
C-O	methyl radical, [CH3] + NC(C=O)C(=O)NC[O]	3.666
C-H	COCNC(=O)C(N)[C]=O + hydrogen atom, [H]	4.052
C-H	CO[CH]NC(=O)C(N)C=O + hydrogen atom, [H]	4.085
C-H	[CH2]OCNC(=O)C(N)C=O + hydrogen atom, [H]	4.198
C-N	[CH2]OC + [NH]C(=O)C(N)C=O	4.397
N-H	COCNC(=O)C([NH])C=O + hydrogen atom, [H]	4.432
C-N	COC[NH] + NC([C]=O)C=O	4.432
N-H	COC[N]C(=O)C(N)C=O + hydrogen atom, [H]	4.880

### COCNC(=O)C(N)F

bond	radicals formed	bond dissociation enthalpy (eV)
C-O	methoxy radical, C[O] + [CH2]NC(=O)C(N)F	3.553
C-O	methyl radical, [CH3] + NC(F)C(=O)NC[O]	3.657
C-C	COCN[C]=O + N[CH]F	3.689
C-H	COCNC(=O)[C](N)F + hydrogen atom, [H]	3.790
C-N	COCNC(=O)[CH]F + amino radical, [NH2]	3.802
C-H	CO[CH]NC(=O)C(N)F + hydrogen atom, [H]	4.083
C-H	[CH2]OCNC(=O)C(N)F + hydrogen atom, [H]	4.208
C-N	[CH2]OC + [NH]C(=O)C(N)F	4.220
C-N	COC[NH] + NC(F)[C]=O	4.285
N-H	COCNC(=O)C([NH])F + hydrogen atom, [H]	4.398
C-F	COCNC(=O)[CH]N + fluorine atom, [F]	4.602
N-H	COC[N]C(=O)C(N)F + hydrogen atom, [H]	4.745

### COCNC(=O)C(N)OC

bond	radicals formed	bond dissociation enthalpy (eV)
C-O	COCNC(=O)[CH]N + methoxy radical, C[O]	3.460
C-N	CO[CH]C(=O)NCOC + amino radical, [NH2]	3.491
C-O	methoxy radical, C[O] + [CH2]NC(=O)C(N)OC	3.565
C-O	COCNC(=O)C(N)[O] + methyl radical, [CH3]	3.604
C-C	COCN[C]=O + CO[CH]N	3.630
C-H	COCNC(=O)[C](N)OC + hydrogen atom, [H]	3.651
C-O	methyl radical, [CH3] + COC(N)C(=O)NC[O]	3.674
C-H	CO[CH]NC(=O)C(N)OC + hydrogen atom, [H]	4.099
C-H	[CH2]OCNC(=O)C(N)OC + hydrogen atom, [H]	4.214
C-H	[CH2]OC(N)C(=O)NCOC + hydrogen atom, [H]	4.262
C-N	[CH2]OC + COC(N)C([NH])=O	4.300
C-N	COC[NH] + COC(N)[C]=O	4.327
N-H	COCNC(=O)C([NH])OC + hydrogen atom, [H]	4.355
N-H	COC[N]C(=O)C(N)OC + hydrogen atom, [H]	4.790